**Calculated isomers (gas phase, 298.15 K, ±0.8 kJ/mol)**

**C7H12O3**

isomer: enthalpy above the lowest of these (kJ/mol)
- CC/C=C/OCCC(=O)O: 0
- CC/C=C\OCCC(=O)O: 6

**C7H9ClO**

- CC(=O)/C=C(\Cl)C1CC1: 0
- CC(=O)/C=C(/Cl)C1CC1: 2